Isomers of C10H8BrN, computed (isolated molecules, 298.15 K, ±2 kJ/mol):

isomer: ΔH relative to the lowest isomer listed (kJ/mol)
- N#Cc1ccc(/C=C/CBr)cc1: 0.0
- N#Cc1cccc(/C=C/CBr)c1: 1.0
- N#CC/C=C/c1cccc(Br)c1: 9.6
- N#CCc1cccc(/C=C/Br)c1: 16.7